# Geometry and vibrations, calculated (gas phase, Å, at the energy minimum)

## CC(=O)[C@H](C)O[C@H]1N[C@@]2(C)[C@H](C[C@@H]2O)C[C@@H]1OC(F)(F)F, C13H20F3NO4

Harmonic vibrations (cm^-1): 24, 33, 49, 52, 64, 65, 82, 123, 129, 145, 181, 186, 189, 218, 226, 243, 272, 287, 293, 318, 322, 334, 355, 404, 428, 429, 441, 453, 482, 527, 567, 581, 596, 618, 630, 644, 662, 682, 717, 745, 761, 801, 865, 886, 901, 916, 932, 940, 961, 966, 977, 991, 1004, 1023, 1045, 1066, 1091, 1102, 1118, 1148, 1159, 1162, 1167, 1173, 1182, 1217, 1227, 1232, 1239, 1264, 1276, 1281, 1312, 1324, 1327, 1333, 1341, 1364, 1382, 1391, 1396, 1402, 1406, 1408, 1412, 1427, 1427, 1472, 1474, 1481, 1486, 1498, 1499, 1500, 1510, 1532, 1776, 2954, 3022, 3045, 3047, 3049, 3053, 3079, 3080, 3091, 3094, 3095, 3099, 3121, 3129, 3135, 3144, 3162, 3168, 3540, 3835
Zero-point energy: 877.4 kJ/mol
Entropy at 298.15 K (vibrations below 60 cm^-1 counted as 60): 632.3 J/(mol K)
Rotational constants (GHz): 0.306, 0.281, 0.175

41
C13H20F3NO4
F -3.370 -1.859 2.166
F -3.054 -2.117 0.061
H 3.009 0.753 -0.728
C -0.833 0.956 -2.857
O 0.204 0.339 -2.953
H -1.912 3.231 -0.499
C -1.371 1.420 -1.503
C 1.854 -0.350 0.722
H 2.856 -2.335 0.403
C 2.551 0.909 0.252
O -0.524 1.064 -0.444
H 1.003 -2.556 2.034
H -2.216 3.276 -2.240
H -1.425 0.627 -4.876
C 1.250 -0.366 2.148
H 4.554 -0.880 1.006
H -0.559 3.406 -1.622
H 1.221 -0.832 -1.171
H -1.033 -0.883 -0.940
N 0.872 -0.878 -0.222
H 1.835 1.723 0.154
H 1.852 0.285 2.782
H -2.360 0.953 -1.384
H -0.611 -0.322 3.254
O 3.987 -1.184 1.717
H -2.727 1.283 -3.844
C -1.528 2.932 -1.471
H -2.056 -0.065 1.189
H -0.314 1.089 2.246
O -1.281 -1.976 1.406
C -0.214 0.003 2.291
F -2.557 -3.712 1.428
H -1.414 2.325 -4.380
H 2.219 -2.080 3.253
C 2.740 -1.556 1.159
C -1.084 -0.557 1.184
H 3.327 1.202 0.958
C 1.754 -1.821 2.305
C -0.446 -0.357 -0.187
C -1.662 1.310 -4.066
C -2.534 -2.402 1.269

## C=C/C=C/S[C@H](C=C)C1CCC1, C11H16S

Harmonic vibrations (cm^-1): 28, 56, 66, 73, 88, 131, 140, 158, 210, 253, 270, 276, 337, 400, 419, 438, 484, 612, 644, 672, 772, 790, 828, 840, 859, 912, 912, 936, 938, 950, 958, 961, 963, 995, 1018, 1028, 1057, 1098, 1150, 1167, 1180, 1207, 1212, 1252, 1257, 1258, 1262, 1273, 1290, 1298, 1309, 1319, 1320, 1389, 1450, 1460, 1482, 1490, 1516, 1616, 1677, 1684, 3039, 3051, 3056, 3061, 3071, 3119, 3124, 3137, 3141, 3146, 3148, 3153, 3154, 3159, 3237, 3245
Zero-point energy: 628.8 kJ/mol
Entropy at 298.15 K (vibrations below 60 cm^-1 counted as 60): 494.9 J/(mol K)
Rotational constants (GHz): 1.664, 0.348, 0.304

28
C11H16S
C 2.139 -1.607 -1.312
C 0.464 1.007 2.496
H 0.610 1.805 3.208
H -6.342 1.352 -0.280
H -5.566 0.757 -1.849
C -5.450 1.079 -0.823
S -0.303 0.598 -1.167
H 2.108 -1.442 -2.386
H 1.361 -2.320 -1.038
C -3.007 0.790 -0.926
C 3.491 -1.971 -0.658
C -1.806 0.888 -0.332
H 2.545 0.490 -0.869
H -1.722 1.225 0.696
H 4.324 -1.542 -1.213
H 3.871 -0.470 1.008
H 0.273 -0.845 0.661
H 3.695 -3.021 -0.464
H -0.052 0.119 2.839
H -3.076 0.447 -1.953
C 0.907 1.105 1.242
H 2.582 -1.650 1.310
C 3.101 -1.078 0.540
C -4.240 1.143 -0.251
C 0.750 0.033 0.217
H 1.415 2.004 0.911
C 2.082 -0.373 -0.384
H -4.153 1.476 0.778

## Cc1n[nH]nc1[C@](C)(CF)CS(N)(=O)=O, C7H13FN4O2S

Harmonic vibrations (cm^-1): 29, 41, 74, 114, 130, 163, 175, 191, 207, 225, 250, 268, 290, 301, 323, 343, 376, 411, 418, 476, 483, 502, 516, 589, 625, 662, 704, 715, 754, 799, 857, 905, 925, 985, 992, 995, 1030, 1056, 1072, 1086, 1109, 1153, 1189, 1198, 1205, 1224, 1235, 1300, 1312, 1320, 1351, 1403, 1404, 1417, 1431, 1454, 1464, 1489, 1497, 1510, 1511, 1522, 1538, 1554, 1591, 3053, 3057, 3068, 3071, 3130, 3134, 3138, 3139, 3148, 3162, 3540, 3654, 3684
Zero-point energy: 582.7 kJ/mol
Entropy at 298.15 K (vibrations below 60 cm^-1 counted as 60): 514.5 J/(mol K)
Rotational constants (GHz): 0.677, 0.475, 0.372

28
C7H13FN4O2S
H 2.943 0.438 1.069
N -0.728 -1.471 1.632
H 1.031 2.009 1.172
C -0.508 0.675 0.470
H 3.498 -1.233 0.924
O 0.560 -1.080 -1.912
H -2.307 0.465 1.680
N 1.372 -2.241 1.780
O 0.117 1.200 -2.804
C 0.087 -0.579 1.061
N 0.089 -2.425 2.033
H -1.339 -1.607 -3.446
C 1.411 -1.065 1.151
C 0.537 1.763 0.231
H -0.244 -3.238 2.518
H -1.013 1.432 2.429
F -2.119 2.357 1.027
N -1.492 -0.628 -3.257
H -1.951 1.185 -1.078
H 1.290 1.457 -0.488
C -1.521 1.194 1.495
H -1.943 -0.531 -0.617
C -1.319 0.343 -0.797
H 0.055 2.660 -0.151
H -1.554 -0.070 -4.096
C 2.710 -0.537 0.648
S -0.350 -0.026 -2.237
H 2.688 -0.448 -0.437

## COC(=O)C(=S)CP(C)C, C6H11O2PS

Harmonic vibrations (cm^-1): 32, 50, 81, 112, 154, 164, 176, 199, 218, 242, 266, 292, 327, 363, 410, 509, 570, 650, 708, 727, 775, 793, 825, 841, 905, 920, 971, 995, 1075, 1184, 1193, 1197, 1223, 1291, 1320, 1333, 1336, 1448, 1461, 1468, 1477, 1478, 1488, 1497, 1505, 1762, 3026, 3028, 3065, 3071, 3112, 3113, 3129, 3130, 3138, 3148, 3186
Zero-point energy: 431.6 kJ/mol
Entropy at 298.15 K (vibrations below 60 cm^-1 counted as 60): 467.7 J/(mol K)
Rotational constants (GHz): 1.290, 0.746, 0.595

21
C6H11O2PS
O -1.372 1.408 -1.199
S 2.326 1.236 -0.380
P 0.326 -2.072 -0.734
C -1.520 2.718 1.063
C -0.941 -1.511 0.473
H -1.211 -2.369 1.088
H -2.360 2.030 1.119
H 1.558 -0.723 -2.304
H -1.835 -1.179 -0.054
H 1.938 -1.226 0.943
H -0.591 -0.715 1.132
H 1.634 -2.970 1.065
H -0.191 -0.371 -2.367
H -1.309 3.150 2.034
H 2.681 -2.349 -0.212
C -0.398 1.403 -0.485
C 0.878 0.687 -0.868
H -1.739 3.492 0.333
C 0.669 -0.510 -1.713
O -0.328 2.013 0.694
C 1.785 -2.142 0.371